**Computed geometry (isolated molecules, Å, at the energy minimum)**

CCN1CC[C@H](Cl)C1, C6H12ClN:

20
CCN1CC[C@H](Cl)C1 C6H12ClN
C -0.279 -1.387 0.259
H -1.233 0.886 -0.790
N 0.303 -0.056 0.318
Cl -1.005 -3.113 -1.749
H 0.404 1.471 -1.138
C 0.064 -1.810 -1.160
H 0.828 -0.370 -2.595
C -0.047 0.655 1.534
H 0.336 2.681 0.863
H 0.449 2.456 2.603
C 0.661 1.993 1.641
H 1.069 -2.215 -1.202
H -1.139 0.802 1.592
C -0.179 0.584 -0.905
H 0.145 -2.041 1.018
H 1.737 1.856 1.551
H 0.237 0.023 2.377
H -0.924 -0.539 -2.622
C -0.053 -0.511 -1.973
H -1.375 -1.365 0.380

Rotational constants (GHz): 4.874, 0.825, 0.744

CCN1CC[C@H](N(C)C)C1, C8H18N2:

28
CCN1CC[C@H](N(C)C)C1 C8H18N2
H 1.104 0.506 2.699
H 1.695 -0.274 -1.480
C 0.722 0.194 -1.340
C 1.728 1.216 2.161
H -1.734 -2.411 0.304
H -2.784 -1.136 0.928
H 0.005 -1.855 -1.211
N -1.314 -0.451 -0.343
H 1.267 2.215 2.238
C 2.826 1.702 0.121
H 0.074 -0.979 1.176
C 0.621 0.792 0.079
H -0.985 0.408 1.542
H -4.004 -2.499 -0.720
H 2.995 1.390 -0.907
N 1.899 0.797 0.780
C -2.264 -1.481 0.033
H -2.798 -2.163 -1.955
C -0.427 -0.091 0.751
H 2.700 1.251 2.649
H 3.781 1.686 0.644
H 0.223 1.819 0.020
C -0.399 -0.848 -1.408
C -3.276 -1.765 -1.062
H -0.903 -0.870 -2.373
H 2.453 2.738 0.111
H 0.597 0.960 -2.102
H -3.803 -0.851 -1.333

Rotational constants (GHz): 3.289, 0.680, 0.591

CCN1CC[C@H](S)C1, C6H13NS:

21
CCN1CC[C@H](S)C1 C6H13NS
N 0.025 0.347 0.136
H 2.541 0.374 -0.672
C -0.583 0.967 2.442
H -0.189 -2.404 -1.474
H -0.793 -0.050 2.771
H 0.479 -0.680 -2.945
H -1.207 1.640 3.027
C 0.740 -0.480 -1.908
C -0.139 0.597 -1.287
H 0.462 1.187 2.655
H -1.257 -1.328 0.275
C 0.480 -1.694 -0.990
H 0.253 -1.468 1.190
C -0.864 1.143 0.961
H -1.188 0.446 -1.601
H -1.916 0.891 0.747
H 1.408 -2.212 -0.762
H 0.165 1.608 -1.548
S 2.485 0.024 -1.964
C -0.180 -1.095 0.264
H -0.721 2.188 0.684

Rotational constants (GHz): 3.202, 1.000, 0.920

CN(C)[C@H]1CCN(CN)C1, C7H17N3:

27
CN(C)[C@H]1CCN(CN)C1 C7H17N3
H 0.025 -3.367 2.016
H 0.326 -0.668 3.073
H -1.216 -1.179 0.403
C 0.045 0.169 -0.791
H -2.327 0.133 -2.012
H -0.783 0.362 1.192
C -2.159 0.959 -1.301
H 1.649 1.617 -0.525
H 0.743 2.111 -2.438
C 1.519 0.537 -0.510
H -2.726 1.823 -1.642
C 1.802 -0.032 0.882
H -0.893 2.675 -2.777
H 1.673 -1.771 2.768
H 1.686 0.757 1.642
C 0.671 -1.497 2.437
H -2.547 0.662 -0.329
H 0.003 -0.611 -1.569
N -0.754 1.317 -1.200
H -1.171 -2.365 2.484
H 2.799 -0.457 0.986
C -0.422 -0.445 0.529
N 0.784 -1.064 1.053
H 2.180 0.100 -1.256
H -0.399 1.045 -3.279
N -0.209 -2.620 2.657
C -0.300 1.809 -2.491

Rotational constants (GHz): 2.633, 0.749, 0.615